## Conformers of OC[C@H]1C[N@@]1OC(F)(F)F (calculated, isolated molecules, atoms numbered as in the SMILES, hydrogens last, from a machine-learned potential, ±0.1 kcal/mol)

{"conformer": "1", "shape": "H11-O1-C2-C3 -72°; O1-C2-C3-C4 -7°; C4-N5-O6-C7 -170°; N5-O6-C7-F8 63°; hydrogen bond O1-H···O6 2.16 Å", "relative_energy_kcal_per_mol": 0.00}
{"conformer": "2", "shape": "H11-O1-C2-C3 62°; O1-C2-C3-C4 -153°; C4-N5-O6-C7 -172°; N5-O6-C7-F8 180°", "relative_energy_kcal_per_mol": 0.01}
{"conformer": "3", "shape": "H11-O1-C2-C3 178°; O1-C2-C3-C4 -154°; C4-N5-O6-C7 -162°; N5-O6-C7-F8 -59°", "relative_energy_kcal_per_mol": 2.25}